Calculated conformers (gas phase, atoms numbered as in the SMILES, hydrogens last, ±0.1 kcal/mol):

O=C(CC(F)(F)F)N[C@]1(NC2CCCC2)CC[C@H](Cl)C1

| conformer | shape | energy above the lowest (kcal/mol) |
| --- | --- | --- |
| 1 | O1-C2-C3-C4 -113°; C2-C3-C4-F5 -66°; O1-C2-N8-C9 -4°; C2-N8-C9-N10 57°; N8-C9-N10-C11 69° | 0.00 |
| 2 | O1-C2-C3-C4 -145°; C2-C3-C4-F5 -67°; O1-C2-N8-C9 -3°; C2-N8-C9-N10 -55°; N8-C9-N10-C11 -65° | 0.75 |
| 3 | O1-C2-C3-C4 -132°; C2-C3-C4-F5 51°; O1-C2-N8-C9 1°; C2-N8-C9-N10 175°; N8-C9-N10-C11 -59° | 2.75 |
| 4 | O1-C2-C3-C4 7°; C2-C3-C4-F5 -64°; O1-C2-N8-C9 6°; C2-N8-C9-N10 53°; N8-C9-N10-C11 65° | 2.96 |
| 5 | O1-C2-C3-C4 -119°; C2-C3-C4-F5 49°; O1-C2-N8-C9 -2°; C2-N8-C9-N10 179°; N8-C9-N10-C11 -91° | 3.05 |

O=C(CC(F)(F)F)OB(O)[C@H]1NCOC[C@H]2COCC[C@@H]21

| conformer | shape | energy above the lowest (kcal/mol) |
| --- | --- | --- |
| 1 | O1-C2-C3-C4 131°; C2-C3-C4-F5 -169°; O1-C2-O8-B9 126°; C2-O8-B9-O10 -8°; O8-B9-O10-H24 -178°; C15 on C16 equatorial; C11 on C21 equatorial; hydrogen bond O10-H···N12 2.20 Å | 0.00 |
| 2 | O1-C2-C3-C4 154°; C2-C3-C4-F5 -51°; O1-C2-O8-B9 2°; C2-O8-B9-O10 1°; O8-B9-O10-H24 -2°; C15 on C16 equatorial; C11 on C21 equatorial; hydrogen bond O10-H···O1 1.89 Å | 0.80 |
| 3 | O1-C2-C3-C4 -137°; C2-C3-C4-F5 167°; O1-C2-O8-B9 1°; C2-O8-B9-O10 -2°; O8-B9-O10-H24 1°; C15 on C16 equatorial; C11 on C21 equatorial; hydrogen bond O10-H···O1 1.90 Å | 1.27 |
| 4 | O1-C2-C3-C4 -108°; C2-C3-C4-F5 174°; O1-C2-O8-B9 5°; C2-O8-B9-O10 0°; O8-B9-O10-H24 -3°; C15 on C16 equatorial; C11 on C21 equatorial; hydrogen bond O10-H···O1 1.91 Å | 3.24 |
| 5 | O1-C2-C3-C4 -140°; C2-C3-C4-F5 49°; O1-C2-O8-B9 -18°; C2-O8-B9-O10 158°; O8-B9-O10-H24 -4°; C15 on C16 equatorial; C11 on C21 equatorial | 4.41 |

O=C(CC(F)(F)F)OB(O)[C@H]1NCOC[C@@H]2COCC[C@H]21

| conformer | shape | energy above the lowest (kcal/mol) |
| --- | --- | --- |
| 1 | O1-C2-C3-C4 -7°; C2-C3-C4-F5 62°; O1-C2-O8-B9 1°; C2-O8-B9-O10 -3°; O8-B9-O10-H24 2°; C15 on C16 equatorial; C11 on C21 equatorial; hydrogen bond O10-H···O1 1.90 Å | 0.00 |
| 2 | O1-C2-C3-C4 1°; C2-C3-C4-F5 61°; O1-C2-O8-B9 51°; C2-O8-B9-O10 -162°; O8-B9-O10-H24 6° | 3.49 |
| 3 | O1-C2-C3-C4 -96°; C2-C3-C4-F5 56°; O1-C2-O8-B9 -29°; C2-O8-B9-O10 148°; O8-B9-O10-H24 175°; hydrogen bond N12-H···O1 2.29 Å | 6.23 |
| 4 | O1-C2-C3-C4 0°; C2-C3-C4-F5 61°; O1-C2-O8-B9 100°; C2-O8-B9-O10 6°; O8-B9-O10-H24 -179°; C15 on C16 equatorial; C11 on C21 equatorial | 7.39 |
| 5 | O1-C2-C3-C4 -53°; C2-C3-C4-F5 -54°; O1-C2-O8-B9 125°; C2-O8-B9-O10 -9°; O8-B9-O10-H24 -5°; C15 on C16 equatorial; C11 on C21 equatorial | 9.81 |

O=C(CC(F)(F)F)c1nnccc1B(O)O

| conformer | shape | energy above the lowest (kcal/mol) |
| --- | --- | --- |
| 1 | O1-C2-C3-C4 86°; C2-C3-C4-F5 177°; O1-C2-C8-N9 172°; C12-C13-B14-O15 -80°; C13-B14-O15-H21 180° | 0.00 |
| 2 | O1-C2-C3-C4 85°; C2-C3-C4-F5 -63°; O1-C2-C8-N9 169°; C12-C13-B14-O15 -77°; C13-B14-O15-H21 -11° | 0.42 |